**Geometry, calculated (gas phase, Å, at the energy minimum)**

28
C7H16N2O2S
H -0.344 -3.071 0.197
H 0.094 -1.791 -0.949
C 0.109 3.131 -0.471
S -1.742 -1.200 0.356
O -2.126 -1.404 1.716
H -0.088 4.033 0.086
H -1.712 0.512 -1.860
O -2.578 -1.615 -0.725
H -0.015 0.574 -1.356
C 0.870 -2.154 2.259
H 2.173 -0.989 -0.589
H 2.909 -1.098 1.013
H 1.132 -3.216 2.149
C 2.173 -1.545 0.347
H -0.918 0.738 0.969
C -0.158 -1.994 0.091
H -2.034 2.842 -0.935
C -1.056 2.406 -1.085
C -1.031 0.908 -1.109
H 0.579 2.580 -2.571
H 0.925 2.530 -0.093
H -0.107 -2.077 2.725
H -0.440 4.078 -2.407
C -0.099 3.158 -1.960
H 2.481 -2.580 0.140
N 0.860 -1.470 0.970
H 1.609 -1.682 2.904
N -1.467 0.395 0.190

Structure: CN(C)CS(=O)(=O)NCC1CC1

21
C4H11ClN2O2S
H -2.728 1.959 -0.399
H 1.271 -1.931 1.441
H 0.453 -1.621 -0.976
H 0.910 -0.098 -1.786
N -1.882 0.095 -0.425
H 0.519 1.565 -0.086
H -3.199 0.916 -1.775
H 2.127 -1.339 -1.457
C 2.014 -1.167 1.198
Cl -1.192 2.057 -2.195
O -1.705 1.323 1.690
H -1.637 -0.724 -0.961
C 1.234 -0.851 -1.069
C -2.395 1.218 -1.115
H 2.914 -1.652 0.823
H 2.270 -0.630 2.110
S -1.076 0.237 1.007
N 1.553 -0.220 0.196
O -1.035 -1.086 1.541
C 0.630 0.763 0.644
H 0.955 1.187 1.594

Structure: CN(C)CS(=O)(=O)NCCl

21
C4H11FN2O2S
O 1.318 -2.106 0.492
H -1.425 1.669 -0.532
H -1.871 -1.714 -1.724
N 0.532 -0.318 1.979
N -0.676 -0.259 -0.831
H -2.550 0.528 -1.277
H 0.782 1.200 -0.462
H 0.118 0.971 3.519
C -0.830 -1.398 -1.727
H -1.245 1.229 -2.248
H -0.213 -2.222 -1.382
O 2.744 -0.103 0.902
H -0.392 -0.720 1.907
C 0.703 0.141 -0.696
H 1.662 1.257 2.642
F -0.017 1.945 1.775
H -0.546 -1.143 -2.759
H 1.332 -0.083 -1.567
S 1.468 -0.701 0.682
C -1.513 0.856 -1.250
C 0.619 0.972 2.556

Structure: CN(C)CS(=O)(=O)NCF

22
C4H12N2O2S2
H -1.382 -2.359 0.986
H -1.440 0.426 -1.674
H -0.050 -0.669 -1.775
H -0.339 -2.472 -0.434
H 0.954 -1.056 1.270
H 3.338 1.118 1.026
H -2.879 0.088 0.290
C -0.556 0.056 -1.138
C 2.322 0.772 0.850
H -1.678 1.230 0.935
H -2.057 -0.251 1.826
H -2.068 -2.097 -0.626
N -0.851 -0.526 0.148
N 1.999 0.954 -0.547
H 1.643 1.389 1.428
H 2.524 0.422 -1.225
S 2.282 -0.944 1.440
O 0.060 2.382 -0.100
O 0.735 1.834 -2.442
C -1.930 0.179 0.835
C -1.181 -1.938 0.002
S 0.553 1.465 -1.077

Structure: CN(C)CS(=O)(=O)NCS

13
C2H6BrNO2S
H 0.772 -1.420 1.035
H -0.169 -1.068 2.496
C -0.161 -0.996 1.412
H 0.361 1.047 1.399
C 0.588 0.179 -1.521
S -0.737 0.775 -0.482
Br 2.303 0.862 -0.982
O -0.764 2.194 -0.570
H 0.379 0.518 -2.531
H 0.615 -0.904 -1.471
H -1.003 -1.558 1.021
O -1.851 -0.035 -0.851
N -0.333 0.406 1.043

Structure: CNS(=O)(=O)CBr

22
C5H13NO2S
H 0.373 -0.308 1.423
H -1.466 2.596 1.391
N -1.617 1.707 0.934
H -0.937 -0.813 0.341
H -3.116 2.137 -0.522
H 1.748 -2.965 -0.944
H 1.375 -2.656 0.751
O -0.699 1.421 -1.397
C 1.052 -2.462 -0.274
C -2.948 1.523 0.361
H 3.116 -0.887 -1.090
C 1.029 -0.964 -0.556
H 0.671 -0.804 -1.575
H 2.445 0.690 -0.662
C 2.427 -0.370 -0.423
C 0.027 -0.304 0.389
H 2.794 -0.489 0.598
H -3.080 0.479 0.085
H 0.067 -2.910 -0.409
O 0.734 2.227 0.468
H -3.679 1.765 1.127
S -0.317 1.387 -0.017

Structure: CNS(=O)(=O)CC(C)C